Computed electron affinities of radicals (gas phase, 298.15 K, from a machine-learned potential, ±0.6 kcal/mol)

{"radical": "Cc1ncc(CC2CCCC([N]O)CC2)c(C(F)F)n1", "anion": "Cc1ncc(CC2CCCC([N-]O)CC2)c(C(F)F)n1", "electron_affinity_kcal_per_mol": 12.5}
{"radical": "Cc1ncc(CC2CCCC(N[O])CC2)c(C(F)F)n1", "anion": "Cc1ncc(CC2CCCC(N[O-])CC2)c(C(F)F)n1", "electron_affinity_kcal_per_mol": 14.6}
{"radical": "Cc1ncc(CSC2CCC3CSCC32)c(CN)c1[O]", "anion": "Cc1ncc(CSC2CCC3CSCC32)c(CN)c1[O-]", "electron_affinity_kcal_per_mol": 67.5}
{"radical": "Cc1ncc(F)cc1[NH]", "anion": "Cc1ncc(F)cc1[NH-]", "electron_affinity_kcal_per_mol": 49.0}
{"radical": "Cc1nccc(F)c1C(F)(OCN[O])c1cccc(C#N)c1", "anion": "Cc1nccc(F)c1C(F)(OCN[O-])c1cccc(C#N)c1", "electron_affinity_kcal_per_mol": 37.2}
{"radical": "Cc1nccc([N]O)n1", "anion": "Cc1nccc([N-]O)n1", "electron_affinity_kcal_per_mol": 52.6}
{"radical": "Cc1nccc(N[O])n1", "anion": "Cc1nccc(N[O-])n1", "electron_affinity_kcal_per_mol": 40.3}
{"radical": "Cc1nccnc1[N]N", "anion": "Cc1nccnc1[N-]N", "electron_affinity_kcal_per_mol": 37.7}
{"radical": "Cc1nccnc1N[NH]", "anion": "Cc1nccnc1N[NH-]", "electron_affinity_kcal_per_mol": 22.5}
{"radical": "Cc1nccnc1Sc1cnnc(C(C[O])CCO)n1", "anion": "Cc1nccnc1Sc1cnnc(C(C[O-])CCO)n1", "electron_affinity_kcal_per_mol": 74.3}